## Reaction enthalpies from bond strengths (calculated, gas phase, 298.15 K, bond dissociation enthalpies in kJ/mol, ±1.9 kJ/mol)

C#CC(=C)C=C + bromine (BrBr) → C=CBr + C#CC(=C)Br; broken C-C in C#CC(=C)C=C 442.8, Br-Br in bromine (BrBr) 192.5; formed C-Br in C=CBr 333.9, C-Br in C#CC(=C)Br 287.1; ΔH 635.3 - 621.0 = 14.3 kJ/mol